Deprotonation enthalpies of O=C(CCl)NCCl, computed (isolated molecules, 298.15 K, ±0.019 eV):

ion formed: atom; deprotonation enthalpy (eV)
O=C(CCl)[N-]CCl: N; 14.906
O=C([CH-]Cl)NCCl: C; 15.432